Computed forces (±9 kJ/mol/nm), one bond to hydrogen stretched or pressed. Atoms in the order of the SMILES, hydrogens last

molecule	bond	relaxed length (nm)	length (nm)	force on H, away from its neighbour (kJ/mol/nm)	energy above the relaxed shape (kJ/mol)
SC/N=C\c1ccc(Cl)cc1	C2–H14	0.1092	0.1200	-2466	14.9
C=C(NC(C)=O)C1CC1	C1–H10	0.1075	0.1290	-4251	55.5